Isomers of C3H5NO2S2 (calculated, isolated molecules, 298.15 K, ±1.5 kJ/mol)

isomer: relative enthalpy (kJ/mol)
CS(=O)(=O)CN=C=S: 0
O=[N+]([O-])[C@H]1CSCS1: 189
CSCC(=S)[N+](=O)[O-]: 260